Conformers of C#CCNC(=O)NC[N+](=O)[O-] (calculated, gas phase, atoms numbered as in the SMILES, hydrogens last, from a machine-learned potential, ±0.4 kJ/mol)

conformer: shape | ΔE (kJ/mol)
- 1: C2-C3-N4-C5 90°; C3-N4-C5-O6 11°; N4-C5-N7-C8 -168°; C5-N7-C8-N9 75°; N7-C8-N9-O10 12° | 0.00
- 2: C2-C3-N4-C5 -179°; C3-N4-C5-O6 6°; N4-C5-N7-C8 -168°; C5-N7-C8-N9 74°; N7-C8-N9-O10 12° | 0.20
- 3: C2-C3-N4-C5 67°; C3-N4-C5-O6 178°; N4-C5-N7-C8 -174°; C5-N7-C8-N9 75°; N7-C8-N9-O10 13° | 3.09
- 4: C2-C3-N4-C5 175°; C3-N4-C5-O6 -5°; N4-C5-N7-C8 24°; C5-N7-C8-N9 -96°; N7-C8-N9-O10 48°; hydrogen bond N4-H···O10 2.13 Å | 8.20